Enthalpies of homolysis, computed (isolated molecules, 298.15 K, ±0.6 kcal/mol):

CCc1ccccc1SC:

bond	radicals formed	enthalpy of homolysis (kcal/mol)
C-H	CCc1ccc[c]c1SC + [H] (hydrogen atom)	112.9
C-H	CCc1cc[c]cc1SC + [H] (hydrogen atom)	112.8
C-H	CCc1c[c]ccc1SC + [H] (hydrogen atom)	112.6
C-H	CCc1[c]cccc1SC + [H] (hydrogen atom)	112.1
C-H	[CH2]Cc1ccccc1SC + [H] (hydrogen atom)	101.9
C-C	[CH2]C (ethyl radical) + CSc1[c]cccc1	100.9
C-H	[CH2]Sc1ccccc1CC + [H] (hydrogen atom)	93.1
C-H	C[CH]c1ccccc1SC + [H] (hydrogen atom)	87.2
C-S	CCc1[c]cccc1 + C[S]	85.4
C-C	[CH3] (methyl radical) + [CH2]c1ccccc1SC	77.3
C-S	CCc1ccccc1[S] + [CH3] (methyl radical)	65.8

CC(=O)CC1CCC(C2CO2)CC1:

bond	radicals formed	enthalpy of homolysis (kcal/mol)
C-H	CC(=O)CC1CCC(C2[CH]O2)CC1 + [H] (hydrogen atom)	99.7
C-H	CC(=O)CC1CCC([C]2CO2)CC1 + [H] (hydrogen atom)	99.0
C-H	CC(=O)CC1C[CH]C(C2CO2)CC1 + [H] (hydrogen atom)	96.4
C-H	CC(=O)CC1[CH]CC(C2CO2)CC1 + [H] (hydrogen atom)	95.3
C-H	CC(=O)C[C]1CCC(C2CO2)CC1 + [H] (hydrogen atom)	93.3
C-H	CC(=O)CC1CC[C](C2CO2)CC1 + [H] (hydrogen atom)	92.6
C-H	[CH2]C(=O)CC1CCC(C2CO2)CC1 + [H] (hydrogen atom)	92.5
C-C	CC(=O)CC1CC[CH]CC1 + [CH]1CO1	92.0
C-H	CC(=O)[CH]C1CCC(C2CO2)CC1 + [H] (hydrogen atom)	89.0
C-C	[CH3] (methyl radical) + O=[C]CC1CCC(C2CO2)CC1	81.0
C-C	C[C]=O (acetyl radical) + [CH2]C1CCC(C2CO2)CC1	80.0
C-C	[CH2]C(C)=O + [CH]1CCC(C2CO2)CC1	79.9

CC(C)CNC(=O)c1cccc(CN)c1:

bond	radicals formed	enthalpy of homolysis (kcal/mol)
C-H	CC(C)CNC(=O)c1c[c]cc(CN)c1 + [H] (hydrogen atom)	112.6
C-H	CC(C)CNC(=O)c1cc[c]c(CN)c1 + [H] (hydrogen atom)	112.6
C-H	CC(C)CNC(=O)c1[c]c(CN)ccc1 + [H] (hydrogen atom)	111.0
C-H	CC(C)CNC(=O)c1[c]ccc(CN)c1 + [H] (hydrogen atom)	110.8
N-H	CC(C)C[N]C(=O)c1cccc(CN)c1 + [H] (hydrogen atom)	106.3
C-H	[CH2]C(C)CNC(=O)c1cccc(CN)c1 + [H] (hydrogen atom)	101.8
C-C	CC(C)CN[C]=O + NCc1c[c]ccc1	101.5
N-H	CC(C)CNC(=O)c1cccc(C[NH])c1 + [H] (hydrogen atom)	99.7
C-H	C[C](C)CNC(=O)c1cccc(CN)c1 + [H] (hydrogen atom)	98.0
C-N	CC(C)C[NH] + NCc1cccc([C]=O)c1	96.3
C-C	CC(C)CNC(=O)c1c[c]ccc1 + [CH2]N	95.7
C-N	[CH2]C(C)C + [NH]C(=O)c1cccc(CN)c1	95.4
C-H	CC(C)[CH]NC(=O)c1cccc(CN)c1 + [H] (hydrogen atom)	93.7
C-C	[CH3] (methyl radical) + C[CH]CNC(=O)c1cccc(CN)c1	89.7
C-C	C[CH]C (isopropyl radical) + [CH2]NC(=O)c1cccc(CN)c1	81.6
C-H	CC(C)CNC(=O)c1cccc([CH]N)c1 + [H] (hydrogen atom)	80.2
C-N	[CH2]c1cccc(C(=O)NCC(C)C)c1 + [NH2] (amino radical)	73.6

c1ccc(-c2cc3ccccc3o2)cc1:

bond	radicals formed	enthalpy of homolysis (kcal/mol)
C-C	[c]1ccccc1 (phenyl radical) + [c]1cc2ccccc2o1	127.8
C-H	[c]1c(-c2ccccc2)oc2ccccc12 + [H] (hydrogen atom)	119.7
C-H	[c]1cccc2cc(-c3ccccc3)oc12 + [H] (hydrogen atom)	114.9
C-H	[c]1ccccc1-c1cc2ccccc2o1 + [H] (hydrogen atom)	113.9
C-H	[c]1cccc2oc(-c3ccccc3)cc12 + [H] (hydrogen atom)	113.4
C-H	[c]1ccc2oc(-c3ccccc3)cc2c1 + [H] (hydrogen atom)	113.2
C-H	[c]1ccc2cc(-c3ccccc3)oc2c1 + [H] (hydrogen atom)	113.1
C-H	[c]1ccc(-c2cc3ccccc3o2)cc1 + [H] (hydrogen atom)	113.0
C-H	[c]1cccc(-c2cc3ccccc3o2)c1 + [H] (hydrogen atom)	112.7